# Vibrations of C#CCC(=S)c1ccco1, C8H6OS (computed, gas phase, harmonic)

Vibrational wavenumbers, cm⁻¹: 50, 63, 110, 184, 189, 292, 331, 377, 437, 525, 601, 630, 645, 661, 705, 770, 850, 871, 899, 907, 938, 955, 1022, 1054, 1110, 1173, 1198, 1229, 1265, 1318, 1368, 1428, 1468, 1495, 1599, 2179, 3056, 3124, 3264, 3276, 3290, 3465
Zero-point energy: 301.3 kJ/mol
Entropy at 298.15 K (vibrations below 60 cm^-1 counted as 60): 402.9 J/(mol K)
Rotational constants (GHz): 1.482, 1.043, 0.678